Computed electron affinities of radicals (gas phase, 298.15 K, from a machine-learned potential, ±0.5 kcal/mol)

| radical | anion | electron affinity (kcal/mol) |
| --- | --- | --- |
| CC(=O)OC1CCN(C[NH])CC1 | CC(=O)OC1CCN(C[NH-])CC1 | 25.3 |
| [CH2]C(=O)OC1CCN(C2CC2)CC1 | [CH2-]C(=O)OC1CCN(C2CC2)CC1 | 42.3 |
| [CH2]C(=O)OC1CCN(CN)CC1 | [CH2-]C(=O)OC1CCN(CN)CC1 | 43.7 |